Proton affinity by substituent, calculated (isolated molecules, 298.15 K, ±0.02 eV)

| substituent | molecule | product | proton affinity (eV) |
| --- | --- | --- | --- |
| carboxy | CC(C)(C)CC(=O)C(=O)O | CC(C)(C)CC(=[OH+])C(=O)O | 8.240 |
| methoxy | COC(=O)CC(C)(C)C | COC(=[OH+])CC(C)(C)C | 8.758 |
| carboxymethyl | CC(C)(C)CC(=O)CC(=O)O | CC(C)(C)CC(=[OH+])CC(=O)O | 9.030 |
| dimethylamino | CN(C)C(=O)CC(C)(C)C | CN(C)C(=[OH+])CC(C)(C)C | 9.673 |
| methylthio | CSC(=O)CC(C)(C)C | CSC(=[OH+])CC(C)(C)C | 8.711 |
| H | CC(C)(C)CC=O | CC(C)(C)CC=[OH+] | 8.301 |
| phenyl | CC(C)(C)CC(=O)c1ccccc1 | CC(C)(C)CC(=[OH+])c1ccccc1 | 9.122 |
| hydroxy | CC(C)(C)CC(=O)O | CC(C)(C)CC(O)=[OH+] | 8.462 |